Bond strengths of O=C(CCc1ccccc1)CC(O)CCl (computed, gas phase, 298.15 K, ±0.6 kcal/mol)

bond: radicals formed, bond dissociation enthalpy (kcal/mol)
C-C: O=[C]CC(O)CCl + [CH2]Cc1ccccc1, 86.8
C-C: [CH2]C(=O)CC(O)CCl + benzyl radical ([CH2]c1ccccc1), 72.4
C-C: [CH2]CC(=O)CC(O)CCl + phenyl radical ([c]1ccccc1), 104.3
C-C: O=[C]CCc1ccccc1 + [CH2]C(O)CCl, 86.1
C-C: [CH2]C(=O)CCc1ccccc1 + O[CH]CCl, 81.9
C-O: O=C(C[CH]CCl)CCc1ccccc1 + hydroxyl radical ([OH]), 96.2
C-C: O=C(C[CH]O)CCc1ccccc1 + [CH2]Cl, 85.5
C-Cl: [CH2]C(O)CC(=O)CCc1ccccc1 + chlorine atom ([Cl]), 86.0
C-H: O=C([CH]Cc1ccccc1)CC(O)CCl + hydrogen atom ([H]), 91.7
C-H: O=C(C[CH]c1ccccc1)CC(O)CCl + hydrogen atom ([H]), 89.3
C-H: O=C(CCc1[c]cccc1)CC(O)CCl + hydrogen atom ([H]), 112.2
C-H: O=C(CCc1c[c]ccc1)CC(O)CCl + hydrogen atom ([H]), 112.9
C-H: O=C(CCc1cc[c]cc1)CC(O)CCl + hydrogen atom ([H]), 113.5
C-H: O=C([CH]C(O)CCl)CCc1ccccc1 + hydrogen atom ([H]), 94.6
C-H: O=C(CCc1ccccc1)C[C](O)CCl + hydrogen atom ([H]), 94.5
O-H: [O]C(CCl)CC(=O)CCc1ccccc1 + hydrogen atom ([H]), 108.7
C-H: O=C(CCc1ccccc1)CC(O)[CH]Cl + hydrogen atom ([H]), 99.3